Computed conformers (gas phase, atoms numbered as in the SMILES, hydrogens last, ±0.004 eV)

**Cc1n[nH]c(NCN(CF)[C@H](C)C(=O)O)c1[N+](=O)[O-]**

conformer: shape, relative energy (eV)
- 1: N4-C5-N6-C7 -21°; C5-N6-C7-N8 71°; N6-C7-N8-C9 62°; C7-N8-C9-F10 69°; C7-N8-C11-C12 -170°; hydrogen bond N6-H···O18 2.07 Å, 0.000
- 2: N4-C5-N6-C7 -33°; C5-N6-C7-N8 66°; N6-C7-N8-C9 63°; C7-N8-C9-F10 68°; C7-N8-C11-C12 -95°; hydrogen bond N4-H···O14 2.02 Å; hydrogen bond N6-H···O18 2.04 Å, 0.010
- 3: N4-C5-N6-C7 -29°; C5-N6-C7-N8 67°; N6-C7-N8-C9 65°; C7-N8-C9-F10 64°; C7-N8-C11-C12 -84°; hydrogen bond N6-H···O19 2.06 Å, 0.031
- 4: N4-C5-N6-C7 26°; C5-N6-C7-N8 -69°; N6-C7-N8-C9 -63°; C7-N8-C9-F10 -65°; C7-N8-C11-C12 -157°; hydrogen bond N6-H···O18 2.09 Å, 0.085
- 5: N4-C5-N6-C7 26°; C5-N6-C7-N8 -69°; N6-C7-N8-C9 -64°; C7-N8-C9-F10 -68°; C7-N8-C11-C12 -166°; hydrogen bond N6-H···O18 2.09 Å, 0.098

**O=C(CCNc1cnncn1)[C@H]1CCCc2nnsc2N1**

- 1: O1-C2-C3-C4 -11°; C2-C3-C4-N5 67°; C3-C4-N5-C6 77°; C4-N5-C6-C7 -172°; O1-C2-C12-C13 -135°, 0.000
- 2: O1-C2-C3-C4 -13°; C2-C3-C4-N5 -60°; C3-C4-N5-C6 -74°; C4-N5-C6-C7 174°; O1-C2-C12-C13 -136°, 0.002
- 3: O1-C2-C3-C4 -7°; C2-C3-C4-N5 -62°; C3-C4-N5-C6 -76°; C4-N5-C6-C7 175°; O1-C2-C12-C13 -130°, 0.018
- 4: O1-C2-C3-C4 -10°; C2-C3-C4-N5 -178°; C3-C4-N5-C6 -76°; C4-N5-C6-C7 -177°; O1-C2-C12-C13 -136°; hydrogen bond N21-H···O1 2.08 Å, 0.096
- 5: O1-C2-C3-C4 -123°; C2-C3-C4-N5 54°; C3-C4-N5-C6 -162°; C4-N5-C6-C7 -171°; O1-C2-C12-C13 -133°, 0.145

**CCO[C@H]1[C@H]([C@@H](O)C#N)CCC[C@H]1Oc1ccncn1**

- 1: C1-C2-O3-C4 179°; C2-O3-C4-C5 157°; C4-C5-C6-O7 70°; C5-C6-O7-H29 -40°; C12-C13-O14-C15 -143°; O3 on C4 equatorial; C6 on C5 equatorial; O14 on C13 axial; hydrogen bond O7-H···O3 1.84 Å, 0.000
- 2: C1-C2-O3-C4 -84°; C2-O3-C4-C5 160°; C4-C5-C6-O7 -44°; C5-C6-O7-H29 76°; C12-C13-O14-C15 -145°; O3 on C4 equatorial; C6 on C5 equatorial; O14 on C13 axial, 0.166
- 3: C1-C2-O3-C4 -180°; C2-O3-C4-C5 91°; C4-C5-C6-O7 54°; C5-C6-O7-H29 178°; C12-C13-O14-C15 -82°; O3 on C4 axial; C6 on C5 axial; O14 on C13 equatorial, 0.208
- 4: C1-C2-O3-C4 81°; C2-O3-C4-C5 99°; C4-C5-C6-O7 55°; C5-C6-O7-H29 178°; C12-C13-O14-C15 -82°; O3 on C4 axial; C6 on C5 axial; O14 on C13 equatorial, 0.231
- 5: C1-C2-O3-C4 -104°; C2-O3-C4-C5 -71°; C4-C5-C6-O7 -53°; C5-C6-O7-H29 175°; C12-C13-O14-C15 -82°; O3 on C4 equatorial; C6 on C5 equatorial; O14 on C13 axial, 0.295

**CCO[C@H]1[C@H]([C@@H](O)C#N)CCC[C@@H]1Oc1ccncn1**

- 1: C1-C2-O3-C4 -84°; C2-O3-C4-C5 144°; C4-C5-C6-O7 172°; C5-C6-O7-H29 -174°; C12-C13-O14-C15 85°; O3 on C4 equatorial; C6 on C5 equatorial; O14 on C13 equatorial, 0.000
- 2: C1-C2-O3-C4 170°; C2-O3-C4-C5 -77°; C4-C5-C6-O7 63°; C5-C6-O7-H29 -47°; C12-C13-O14-C15 86°; O3 on C4 equatorial; C6 on C5 equatorial; O14 on C13 equatorial; hydrogen bond O7-H···O3 1.84 Å, 0.018
- 3: C1-C2-O3-C4 -180°; C2-O3-C4-C5 131°; C4-C5-C6-O7 -55°; C5-C6-O7-H29 -178°; C12-C13-O14-C15 84°; O3 on C4 equatorial; C6 on C5 equatorial; O14 on C13 equatorial, 0.038
- 4: C1-C2-O3-C4 -117°; C2-O3-C4-C5 -68°; C4-C5-C6-O7 60°; C5-C6-O7-H29 -44°; C12-C13-O14-C15 84°; O3 on C4 equatorial; C6 on C5 equatorial; O14 on C13 equatorial; hydrogen bond O7-H···O3 1.85 Å, 0.091

**COC(=O)CN(C)C(=O)CC(C)(C)C**

- 1: C1-O2-C3-O4 -1°; O2-C3-C5-N6 -168°; C3-C5-N6-C7 -87°; C5-N6-C8-O9 6°; N6-C8-C10-C11 104°, 0.000
- 2: C1-O2-C3-O4 1°; O2-C3-C5-N6 176°; C3-C5-N6-C7 83°; C5-N6-C8-O9 -5°; N6-C8-C10-C11 -104°, 0.002
- 3: C1-O2-C3-O4 -1°; O2-C3-C5-N6 -171°; C3-C5-N6-C7 -81°; C5-N6-C8-O9 10°; N6-C8-C10-C11 -176°, 0.019
- 4: C1-O2-C3-O4 1°; O2-C3-C5-N6 172°; C3-C5-N6-C7 81°; C5-N6-C8-O9 -9°; N6-C8-C10-C11 96°, 0.041
- 5: C1-O2-C3-O4 -3°; O2-C3-C5-N6 -8°; C3-C5-N6-C7 89°; C5-N6-C8-O9 -3°; N6-C8-C10-C11 -103°, 0.057

**CN(C)[C@@H]1CC[C@@H](c2ccccc2)CC1**

- 1: C1-N2-C4-C5 -180°; C6-C7-C8-C9 -118°; N2 on C4 equatorial; C8 on C7 equatorial, 0.000
- 2: C1-N2-C4-C5 72°; C6-C7-C8-C9 -118°; N2 on C4 equatorial; C8 on C7 equatorial, 0.001
- 3: C1-N2-C4-C5 -169°; C6-C7-C8-C9 -114°, 0.253
- 4: C1-N2-C4-C5 -57°; C6-C7-C8-C9 -101°, 0.270
- 5: C1-N2-C4-C5 -160°; C6-C7-C8-C9 -131°, 0.284